## Enthalpies of isomers, calculated (isolated molecules, 298.15 K)

### C6H12N2O (±0.8 kJ/mol)

isomer: ΔH relative to the lowest isomer listed (kJ/mol)
CC(=O)NC/C=C\CN: 0.0
CC(=O)NC/C=C/CN: 1.0

### C6H11NO3 (±1.9 kJ/mol)

CCCOC(=N)CC(=O)O: 0.0
CCCC(=N)OCC(=O)O: 3.1
CCCNC(=O)OCC=O: 18.2
C=CCOC(=O)NCCO: 65.4
COCC(=N)OC[C@H]1CO1: 249.7